Deprotonation enthalpies (calculated, gas phase, 298.15 K, from a machine-learned potential, ±0.5 kcal/mol)

C=CCC(=O)CCC(N)=O:

ion formed,atom,deprotonation enthalpy (kcal/mol)
C=C[CH-]C(=O)CCC(N)=O,C,338.2
C=CCC(=O)[CH-]CC(N)=O,C,346.7
C=CCC(=O)CCC([NH-])=O,N,354.5
C=CCC(=O)C[CH-]C(N)=O,C,362.4

C=CCC(=O)CCC=O:

ion formed,atom,deprotonation enthalpy (kcal/mol)
C=C[CH-]C(=O)CCC=O,C,346.6
C=CCC(=O)C[CH-]C=O,C,351.7
C=CCC(=O)[CH-]CC=O,C,353.6

CC#CC(=O)CCC(=O)C(N)=O:

ion formed,atom,deprotonation enthalpy (kcal/mol)
CC#CC(=O)C[CH-]C(=O)C(N)=O,C,344.8
CC#CC(=O)[CH-]CC(=O)C(N)=O,C,349.9
CC#CC(=O)CCC(=O)C([NH-])=O,N,353.1

CC#CC(=O)CCC(=O)C1CCC1:

ion formed,atom,deprotonation enthalpy (kcal/mol)
CC#CC(=O)[CH-]CC(=O)C1CCC1,C,351.2
CC#CC(=O)C[CH-]C(=O)C1CCC1,C,355.6
CC#CC(=O)CCC(=O)[C-]1CCC1,C,365.5

CC#CC(=O)CCC(=O)S(C)=O:

ion formed,atom,deprotonation enthalpy (kcal/mol)
CC#CC(=O)C[CH-]C(=O)S(C)=O,C,339.9
[CH2-]S(=O)C(=O)CCC(=O)C#CC,C,365.5

CC#CC(=O)CCC=O:

ion formed,atom,deprotonation enthalpy (kcal/mol)
CC#CC(=O)[CH-]CC=O,C,351.6
CC#CC(=O)C[CH-]C=O,C,359.3